Calculated bonds broken and formed (gas phase, 298.15 K, bond dissociation enthalpies in kcal/mol, ±0.6 kcal/mol):

C#CCC1CCC(c2ccc(C)cc2)C1 + N -> Cc1ccc(C2CCC(CN)C2)cc1 + C#C: ΔH 14.3 kcal/mol
  broken: C-C in C#CCC1CCC(c2ccc(C)cc2)C1 125.7, N-H in N 107.2
  formed: C-N in Cc1ccc(C2CCC(CN)C2)cc1 85.4, C-H in C#C 133.2